Computed positions (Å), relaxed positions (Å), forces (eV/Å, ±0.009) and work on the way back, half of force times distance (eV), distorted molecules. Atoms in the order of the SMILES, hydrogens last

## CCCC[C@@H](C)ON=O

atom x y z x0 y0 z0 Fx Fy Fz work
C1 -2.474 -2.268 0.637 -2.452 -2.269 0.570 -0.368 3.898 -1.954 0.059
C2 -2.035 -0.736 0.771 -1.909 -0.861 0.767 3.052 -2.091 -2.638 0.328
C3 -0.593 -0.613 -0.115 -0.623 -0.624 -0.012 -0.336 -1.784 4.978 0.271
C4 -0.029 0.754 0.076 -0.066 0.777 0.190 0.619 0.182 3.044 0.164
C5 1.088 1.198 -0.794 1.214 1.039 -0.579 4.501 2.554 14.679 1.659
C6 1.734 2.727 -0.581 1.714 2.460 -0.441 -4.039 -6.001 6.565 1.301
O7 2.165 0.045 0.103 2.216 0.140 -0.049 0.282 1.450 -3.863 0.370
N8 3.035 -0.473 -1.111 2.987 -0.398 -1.097 -2.402 2.016 0.460 0.136
O9 3.861 -1.181 -0.791 3.827 -1.106 -0.682 1.651 -1.548 0.871 -0.039
H10 -2.661 -2.523 -0.401 -2.667 -2.459 -0.482 0.031 0.176 -0.274 0.017
H11 -3.357 -2.459 1.138 -3.371 -2.427 1.132 -1.644 -0.493 1.341 0.000
H12 -1.695 -2.841 0.941 -1.725 -3.013 0.899 2.120 -1.804 1.210 0.098
H13 -1.554 -0.560 1.718 -1.722 -0.684 1.829 -1.133 0.585 0.840 0.106
H14 -2.694 -0.016 0.284 -2.659 -0.129 0.458 -0.196 -0.026 0.890 0.075
H15 0.111 -1.436 0.426 0.125 -1.358 0.291 -1.516 1.817 -1.965 0.193
H16 -0.880 -0.787 -1.071 -0.811 -0.790 -1.077 -0.278 -1.057 -3.077 0.001
H17 -0.772 1.447 -0.146 -0.804 1.519 -0.124 -2.012 1.435 0.135 0.085
H18 0.217 0.776 1.254 0.127 0.954 1.252 -0.285 0.714 -2.708 0.079
H19 0.989 0.887 -1.625 1.080 0.781 -1.631 -0.550 -3.984 -11.221 0.220
H20 1.911 2.765 0.603 1.886 2.699 0.609 -0.785 0.271 -2.658 -0.007
H21 0.879 3.149 -0.906 0.980 3.159 -0.840 -1.850 3.065 -1.338 -0.122
H22 2.609 2.649 -0.970 2.649 2.591 -0.983 5.139 0.622 -3.317 0.106

Sum of the work: 5.101 eV. Energy above the relaxed shape: 5.491 eV

## C/N=C(/COC)CN(C)C

atom x y z x0 y0 z0 Fx Fy Fz work
C1 1.631 0.531 2.599 1.584 0.544 2.590 -2.919 0.906 -1.446 0.081
N2 0.535 -0.392 2.142 0.529 -0.378 2.189 2.102 0.009 3.608 0.079
C3 -0.082 -0.204 1.096 -0.064 -0.203 1.076 -0.264 0.869 -2.673 0.025
C4 -1.085 -1.220 0.694 -1.103 -1.216 0.681 -0.654 -0.710 0.195 0.003
O5 -2.245 -0.558 0.278 -2.271 -0.536 0.271 -0.605 0.672 -0.219 0.016
C6 -3.235 -1.414 -0.234 -3.235 -1.434 -0.225 0.888 -0.641 -1.053 0.002
C7 0.174 0.896 0.072 0.159 0.904 0.073 -1.874 1.592 1.704 0.021
N8 0.544 0.386 -1.166 0.585 0.356 -1.207 2.880 -1.966 -1.994 0.129
C9 1.965 -0.160 -1.131 1.946 -0.143 -1.124 -0.878 0.670 0.562 0.016
C10 0.482 1.356 -2.219 0.477 1.361 -2.247 -0.952 0.235 -1.241 0.020
H11 2.061 0.159 3.464 2.066 0.150 3.481 0.861 -0.903 1.448 0.019
H12 1.209 1.536 2.839 1.174 1.526 2.834 0.224 -0.702 -0.175 0.000
H13 2.322 0.660 1.808 2.342 0.674 1.817 1.009 0.110 -0.605 0.008
H14 -0.709 -1.829 -0.121 -0.720 -1.820 -0.151 0.295 -0.154 -0.384 0.003
H15 -1.285 -1.895 1.538 -1.303 -1.867 1.535 0.036 0.198 -0.014 0.002
H16 -4.098 -0.826 -0.538 -4.103 -0.853 -0.519 0.158 0.041 0.089 0.000
H17 -2.835 -1.988 -1.133 -2.851 -1.977 -1.094 -0.471 0.626 0.906 0.025
H18 -3.514 -2.135 0.521 -3.530 -2.160 0.539 -0.297 -0.335 0.235 0.009
H19 0.869 1.665 0.467 0.871 1.651 0.453 -0.116 -0.237 -0.050 0.002
H20 -0.824 1.408 -0.072 -0.802 1.398 -0.075 0.954 -0.386 0.218 0.012
H21 2.280 -0.614 -2.068 2.226 -0.596 -2.073 -0.430 0.040 -0.117 0.012
H22 2.034 -0.902 -0.344 2.017 -0.902 -0.346 -0.057 -0.211 0.090 0.000
H23 2.710 0.625 -0.886 2.668 0.657 -0.896 -0.383 -0.004 -0.096 0.008
H24 1.121 2.239 -2.040 1.107 2.243 -2.046 -0.110 -0.061 0.021 0.001
H25 0.791 0.900 -3.201 0.786 0.934 -3.200 -0.287 0.377 1.014 0.008
H26 -0.585 1.679 -2.318 -0.557 1.687 -2.334 0.894 -0.037 -0.022 0.013

Sum of the work: 0.514 eV. Energy above the relaxed shape: 0.518 eV

## CC(C)[C@@H](O)[C@H](O)CN

atom x y z x0 y0 z0 Fx Fy Fz work
C1 -1.043 -1.985 0.910 -1.059 -1.961 0.929 -0.423 1.321 1.128 0.030
C2 -1.038 -0.441 1.095 -1.027 -0.442 1.056 0.442 -0.607 -1.437 0.031
C3 -2.446 0.134 1.186 -2.446 0.108 1.151 0.138 -0.472 -1.425 0.031
C4 -0.287 0.194 -0.085 -0.295 0.212 -0.110 0.199 0.510 -0.146 0.006
O5 -0.289 1.608 0.144 -0.295 1.616 0.125 -0.080 -0.153 0.245 -0.003
C6 1.181 -0.258 -0.301 1.153 -0.257 -0.284 -1.702 -0.177 0.546 0.028
O7 1.939 0.172 0.769 1.945 0.202 0.801 0.645 1.687 1.850 0.057
C8 1.770 0.210 -1.597 1.762 0.200 -1.604 -0.737 -0.023 -0.714 0.006
N9 1.829 1.671 -1.679 1.818 1.665 -1.672 -1.024 -0.902 0.807 0.011
H10 -1.678 -2.389 1.692 -1.693 -2.387 1.707 -0.119 -0.286 0.065 0.001
H11 -1.479 -2.231 -0.036 -1.475 -2.261 -0.035 -0.069 -0.322 -0.627 0.004
H12 -0.058 -2.401 1.047 -0.073 -2.409 1.030 0.220 -0.177 -0.195 0.001
H13 -0.488 -0.202 1.978 -0.487 -0.176 1.968 0.381 0.184 0.751 -0.001
H14 -2.939 -0.308 2.020 -2.959 -0.310 2.017 -0.509 -0.088 0.757 0.004
H15 -2.447 1.219 1.229 -2.443 1.191 1.235 0.003 -0.065 0.149 0.001
H16 -3.012 -0.180 0.277 -3.017 -0.165 0.261 0.285 0.297 0.535 -0.003
H17 -0.822 -0.019 -1.011 -0.844 -0.018 -1.035 -0.266 -0.113 -0.135 0.004
H18 0.239 1.999 -0.564 0.239 2.001 -0.590 0.102 0.048 -0.209 0.003
H19 1.184 -1.347 -0.266 1.186 -1.347 -0.274 0.151 -0.090 -0.286 0.001
H20 1.544 1.010 1.151 1.508 1.000 1.119 0.412 -1.441 -0.893 0.014
H21 1.152 -0.164 -2.406 1.137 -0.160 -2.423 -0.296 0.045 -0.196 0.004
H22 2.705 -0.289 -1.726 2.748 -0.263 -1.705 1.017 -0.114 0.002 0.020
H23 2.084 1.970 -2.577 2.063 1.966 -2.605 0.330 0.369 -1.378 0.015
H24 2.538 1.966 -1.063 2.555 1.993 -1.058 0.898 0.566 0.806 0.017

Sum of the work: 0.284 eV. Energy above the relaxed shape: 0.280 eV

## C=C(C)[C@@H]1CC[C@@H](C2CC2)C1=O

atom x y z x0 y0 z0 Fx Fy Fz work
C1 -2.554 -2.748 0.474 -2.554 -2.748 0.474 -0.038 0.000 0.014 0.000
C2 -1.455 -2.191 -0.039 -1.455 -2.191 -0.039 0.034 0.003 -0.023 0.000
C3 -0.373 -3.011 -0.678 -0.373 -3.011 -0.678 -0.008 0.023 -0.020 0.000
C4 -1.247 -0.706 0.015 -1.247 -0.706 0.015 0.004 -0.023 0.023 0.000
C5 -1.221 0.046 -1.321 -1.221 0.046 -1.321 -0.012 0.009 -0.002 0.000
C6 -0.513 1.361 -0.978 -0.513 1.361 -0.978 -0.004 0.063 0.023 0.000
C7 0.631 0.935 -0.058 0.631 0.935 -0.058 0.249 -0.187 0.209 0.000
C8 1.178 1.993 0.853 1.178 1.993 0.853 0.961 0.518 0.942 0.000
C9 2.603 1.916 1.490 2.580 1.877 1.368 -1.717 -3.433 -9.791 0.684
C10 2.244 2.925 0.343 2.244 2.925 0.343 -0.007 -0.350 1.393 0.000
C11 0.066 -0.281 0.681 0.066 -0.281 0.681 0.012 -0.021 0.020 0.000
O12 0.572 -0.819 1.634 0.572 -0.819 1.634 -0.026 0.011 -0.039 0.000
H13 -2.711 -3.817 0.437 -2.711 -3.817 0.437 0.004 -0.006 0.000 0.000
H14 -3.319 -2.148 0.948 -3.319 -2.148 0.948 0.007 -0.004 -0.002 0.000
H15 0.568 -2.880 -0.142 0.568 -2.880 -0.142 0.009 0.000 0.008 0.000
H16 -0.630 -4.067 -0.667 -0.630 -4.067 -0.667 -0.002 -0.004 -0.001 0.000
H17 -0.205 -2.713 -1.715 -0.205 -2.713 -1.715 -0.006 -0.004 0.021 0.000
H18 -2.033 -0.263 0.637 -2.033 -0.263 0.637 -0.003 0.004 -0.002 0.000
H19 -2.218 0.186 -1.733 -2.218 0.186 -1.733 0.018 0.008 0.007 0.000
H20 -0.632 -0.509 -2.054 -0.632 -0.509 -2.054 0.011 -0.012 -0.003 0.000
H21 -0.167 1.905 -1.854 -0.167 1.905 -1.854 0.005 0.006 -0.019 0.000
H22 -1.195 2.015 -0.429 -1.195 2.015 -0.429 0.006 -0.003 -0.001 0.000
H23 1.451 0.540 -0.673 1.451 0.540 -0.673 -0.010 -0.010 -0.001 0.000
H24 0.451 2.422 1.532 0.451 2.422 1.532 -0.138 0.092 -0.143 0.000
H25 3.151 1.019 1.051 3.151 1.019 1.051 -0.537 1.312 1.196 0.000
H26 2.775 2.202 2.378 2.775 2.202 2.378 1.108 2.074 6.172 0.000
H27 2.213 3.956 0.659 2.213 3.956 0.659 -0.158 0.089 -0.137 0.000
H28 2.593 2.771 -0.669 2.593 2.771 -0.669 0.237 -0.154 0.160 0.000

Sum of the work: 0.684 eV. Energy above the relaxed shape: 0.628 eV